Vibrations of O=C(O[C@H]1[C@H]2CCO[C@H]21)c1nsc2ccccc12, C13H11NO3S, computed (isolated molecules, harmonic)

Vibrational wavenumbers, cm⁻¹: 18, 37, 53, 73, 119, 141, 192, 197, 225, 252, 276, 284, 373, 422, 428, 485, 506, 526, 569, 604, 641, 708, 721, 730, 739, 757, 764, 773, 790, 807, 822, 856, 878, 882, 919, 967, 976, 980, 1007, 1018, 1034, 1036, 1070, 1095, 1098, 1108, 1141, 1153, 1166, 1184, 1210, 1235, 1251, 1265, 1291, 1316, 1320, 1348, 1359, 1407, 1416, 1435, 1450, 1497, 1501, 1505, 1538, 1599, 1642, 1780, 3067, 3073, 3110, 3129, 3187, 3187, 3198, 3199, 3209, 3214, 3233
Zero-point energy: 578.8 kJ/mol
Entropy at 298.15 K (vibrations below 60 cm^-1 counted as 60): 506.1 J/(mol K)
Rotational constants (GHz): 0.937, 0.227, 0.197